Heats of reaction, computed (isolated molecules, 298.15 K, ±0.8 kcal/mol)

{"reaction": "C#CC1CC(=O)N(C(C)(C)C)C1 + chlorine (ClCl) = C#CC1CC(=O)N(C(C)(C)C)C1Cl + hydrogen chloride (Cl)", "type": "chlorination of a saturated carbon", "delta_h_kcal_per_mol": -33.5}
{"reaction": "C#CC1CC(=O)N(C(C)(C)C)C1 + hydrogen ([H][H]) = C=CC1CC(=O)N(C(C)(C)C)C1", "type": "hydrogenation of the C#C bond to C=C", "delta_h_kcal_per_mol": -41.0}
{"reaction": "C#CC1CC(=O)N(C(C)(C)C)C1 + methane (C) = C#CC1CC(=O)N(C(C)C)C1 + ethane (CC)", "type": "exchange of groups with methane", "delta_h_kcal_per_mol": 3.2}
{"reaction": "C#CC1CC(=O)N(C(C)(C)C)C1 + chlorine (ClCl) = C#CC1CN(C(C)(C)C)C(=O)C1Cl + hydrogen chloride (Cl)", "type": "chlorination of a saturated carbon", "delta_h_kcal_per_mol": -26.9}
{"reaction": "NCC(C(N)=O)C1CON(C=O)C1NO + water (O) = ammonia (N) + NCC(C(=O)O)C1CON(C=O)C1NO", "type": "hydrolysis of the C(=O)-N bond", "delta_h_kcal_per_mol": 8.1}
{"reaction": "NCC(C(N)=O)C1CON(C=O)C1NO + hydrogen peroxide (OO) = NCC(C(N)=O)C1CON(C(=O)O)C1NO + water (O)", "type": "oxidation of the C(=O)-H group with hydrogen peroxide", "delta_h_kcal_per_mol": -78.2}
{"reaction": "NCC(C(N)=O)C1CON(C=O)C1NO + methane (C) = acetamide (CC(N)=O) + NCCC1CON(C=O)C1NO", "type": "exchange of groups with methane", "delta_h_kcal_per_mol": 6.9}
{"reaction": "NCC(C(N)=O)C1CON(C=O)C1NO + chlorine (ClCl) = NCC(C(N)=O)C1C(Cl)ON(C=O)C1NO + hydrogen chloride (Cl)", "type": "chlorination of a saturated carbon", "delta_h_kcal_per_mol": -32.7}
{"reaction": "O=C(O)C1CCSC1 = C1CCSC1 + carbon dioxide (O=C=O)", "type": "loss of carbon dioxide", "delta_h_kcal_per_mol": -6.2}
{"reaction": "O=C(O)C1CCSC1 + chlorine (ClCl) = O=C(O)C1(Cl)CCSC1 + hydrogen chloride (Cl)", "type": "chlorination of a saturated carbon", "delta_h_kcal_per_mol": -27.1}
{"reaction": "O=C(O)C1CCSC1 + hydrogen peroxide (OO) = O=C(O)C1CCS(=O)C1 + water (O)", "type": "oxidation of the sulfur atom with hydrogen peroxide", "delta_h_kcal_per_mol": -51.8}
{"reaction": "O=C(O)C1CCSC1 + methylamine (CN) = CNC(=O)C1CCSC1 + water (O)", "type": "condensation of the acid with methylamine", "delta_h_kcal_per_mol": -7.6}
{"reaction": "CC(C)(C)c1ncc([N+](=O)[O-])cn1 + chlorine (ClCl) = CC(C)(CCl)c1ncc([N+](=O)[O-])cn1 + hydrogen chloride (Cl)", "type": "chlorination of a saturated carbon", "delta_h_kcal_per_mol": -29.0}
{"reaction": "CC(C)(C)c1ncc([N+](=O)[O-])cn1 + methane (C) = ethane (CC) + CC(C)c1ncc([N+](=O)[O-])cn1", "type": "exchange of groups with methane", "delta_h_kcal_per_mol": 4.2}
{"reaction": "CC(C)(C)c1ncc([N+](=O)[O-])cn1 + nitric acid (O[N+](=O)[O-]) = CC(C)(C)c1ncc([N+](=O)[O-])c([N+](=O)[O-])n1 + water (O)", "type": "nitration of the aromatic ring with nitric acid", "delta_h_kcal_per_mol": -19.0}
{"reaction": "CC(C)(C)c1ncc([N+](=O)[O-])cn1 + chlorine (ClCl) = CC(C)(C)c1ncc([N+](=O)[O-])c(Cl)n1 + hydrogen chloride (Cl)", "type": "chlorination of the aromatic ring", "delta_h_kcal_per_mol": -25.1}
{"reaction": "CC(C)n1ccc(CB(O)O)c1 + nitric acid (O[N+](=O)[O-]) = CC(C)n1ccc(CB(O)O)c1[N+](=O)[O-] + water (O)", "type": "nitration of the aromatic ring with nitric acid", "delta_h_kcal_per_mol": -28.7}
{"reaction": "CC(C)n1ccc(CB(O)O)c1 + chlorine (ClCl) = CC(C)n1cc(Cl)c(CB(O)O)c1 + hydrogen chloride (Cl)", "type": "chlorination of the aromatic ring", "delta_h_kcal_per_mol": -28.2}
{"reaction": "CC(C)n1ccc(CB(O)O)c1 + nitric acid (O[N+](=O)[O-]) = CC(C)n1cc(CB(O)O)c([N+](=O)[O-])c1 + water (O)", "type": "nitration of the aromatic ring with nitric acid", "delta_h_kcal_per_mol": -30.8}
{"reaction": "CC(C)n1ccc(CB(O)O)c1 + chlorine (ClCl) = CC(CCl)n1ccc(CB(O)O)c1 + hydrogen chloride (Cl)", "type": "chlorination of a saturated carbon", "delta_h_kcal_per_mol": -27.5}
{"reaction": "C=COC(C=Cc1ccncc1)OC(F)(F)F + chlorine (ClCl) = C=COC(C=Cc1ccnc(Cl)c1)OC(F)(F)F + hydrogen chloride (Cl)", "type": "chlorination of the aromatic ring", "delta_h_kcal_per_mol": -30.6}
{"reaction": "C=COC(C=Cc1ccncc1)OC(F)(F)F + chlorine (ClCl) = C=COC(C=Cc1ccncc1Cl)OC(F)(F)F + hydrogen chloride (Cl)", "type": "chlorination of the aromatic ring", "delta_h_kcal_per_mol": -28.1}
{"reaction": "C=COC(C=Cc1ccncc1)OC(F)(F)F + water (O) = OCCOC(C=Cc1ccncc1)OC(F)(F)F", "type": "addition of water to the C=C bond", "delta_h_kcal_per_mol": -8.6}
{"reaction": "C=COC(C=Cc1ccncc1)OC(F)(F)F + hydrogen chloride (Cl) = C=COC(CC(Cl)c1ccncc1)OC(F)(F)F", "type": "addition of hydrogen chloride to the C=C bond", "delta_h_kcal_per_mol": -14.7}